**Reaction enthalpies from bond strengths, computed (gas phase, 298.15 K, bond dissociation enthalpies in kJ/mol, ±2 kJ/mol)**

CC(=O)c1ccncc1C(C)=O + N → CN + CC(=O)c1ccncc1C=O
Broken: C-C in CC(=O)c1ccncc1C(C)=O 361, N-H in N 449
Formed: C-N in CN 352, C-H in CC(=O)c1ccncc1C=O 383
ΔH = 810 - 735 = 75 kJ/mol

CC(=O)c1ccncc1C(C)C + Cl → CC(=O)c1ccncc1Cl + CCC
Broken: C-C in CC(=O)c1ccncc1C(C)C 409, Cl-H in Cl 431
Formed: C-Cl in CC(=O)c1ccncc1Cl 386, C-H in CCC 412
ΔH = 840 - 798 = 42 kJ/mol